Enthalpies of homolysis (calculated, gas phase, 298.15 K, machine-learned potential, ±2 kJ/mol)

COC(=O)c1cc2ccc(N)cc2o1

{"bond": "C-O", "radicals_formed": "methyl radical ([CH3]) + Nc1ccc2cc(C([O])=O)oc2c1", "enthalpy_of_homolysis_kj_per_mol": 369.4}
{"bond": "C-O", "radicals_formed": "methoxy radical (C[O]) + Nc1ccc2cc([C]=O)oc2c1", "enthalpy_of_homolysis_kj_per_mol": 415.2}
{"bond": "C-C", "radicals_formed": "CO[C]=O + Nc1ccc2c[c]oc2c1", "enthalpy_of_homolysis_kj_per_mol": 476.1}
{"bond": "C-N", "radicals_formed": "COC(=O)c1cc2cc[c]cc2o1 + amino radical ([NH2])", "enthalpy_of_homolysis_kj_per_mol": 436.9}
{"bond": "C-H", "radicals_formed": "[CH2]OC(=O)c1cc2ccc(N)cc2o1 + hydrogen atom ([H])", "enthalpy_of_homolysis_kj_per_mol": 414.8}
{"bond": "C-H", "radicals_formed": "COC(=O)c1[c]c2ccc(N)cc2o1 + hydrogen atom ([H])", "enthalpy_of_homolysis_kj_per_mol": 505.0}
{"bond": "C-H", "radicals_formed": "COC(=O)c1cc2[c]cc(N)cc2o1 + hydrogen atom ([H])", "enthalpy_of_homolysis_kj_per_mol": 475.2}
{"bond": "C-H", "radicals_formed": "COC(=O)c1cc2c[c]c(N)cc2o1 + hydrogen atom ([H])", "enthalpy_of_homolysis_kj_per_mol": 476.2}
{"bond": "N-H", "radicals_formed": "COC(=O)c1cc2ccc([NH])cc2o1 + hydrogen atom ([H])", "enthalpy_of_homolysis_kj_per_mol": 374.6}
{"bond": "C-H", "radicals_formed": "COC(=O)c1cc2ccc(N)[c]c2o1 + hydrogen atom ([H])", "enthalpy_of_homolysis_kj_per_mol": 485.7}

COC(=O)c1cc2ccc(NC(C)=O)cc2o1

{"bond": "C-O", "radicals_formed": "methyl radical ([CH3]) + CC(=O)Nc1ccc2cc(C([O])=O)oc2c1", "enthalpy_of_homolysis_kj_per_mol": 371.4}
{"bond": "C-O", "radicals_formed": "methoxy radical (C[O]) + CC(=O)Nc1ccc2cc([C]=O)oc2c1", "enthalpy_of_homolysis_kj_per_mol": 417.7}
{"bond": "C-C", "radicals_formed": "CO[C]=O + CC(=O)Nc1ccc2c[c]oc2c1", "enthalpy_of_homolysis_kj_per_mol": 473.9}
{"bond": "C-N", "radicals_formed": "COC(=O)c1cc2cc[c]cc2o1 + CC([NH])=O", "enthalpy_of_homolysis_kj_per_mol": 460.4}
{"bond": "C-N", "radicals_formed": "COC(=O)c1cc2ccc([NH])cc2o1 + acetyl radical (C[C]=O)", "enthalpy_of_homolysis_kj_per_mol": 341.4}
{"bond": "C-C", "radicals_formed": "COC(=O)c1cc2ccc(N[C]=O)cc2o1 + methyl radical ([CH3])", "enthalpy_of_homolysis_kj_per_mol": 369.0}
{"bond": "C-H", "radicals_formed": "[CH2]OC(=O)c1cc2ccc(NC(C)=O)cc2o1 + hydrogen atom ([H])", "enthalpy_of_homolysis_kj_per_mol": 415.4}
{"bond": "C-H", "radicals_formed": "COC(=O)c1[c]c2ccc(NC(C)=O)cc2o1 + hydrogen atom ([H])", "enthalpy_of_homolysis_kj_per_mol": 506.5}
{"bond": "C-H", "radicals_formed": "COC(=O)c1cc2[c]cc(NC(C)=O)cc2o1 + hydrogen atom ([H])", "enthalpy_of_homolysis_kj_per_mol": 476.3}
{"bond": "C-H", "radicals_formed": "COC(=O)c1cc2c[c]c(NC(C)=O)cc2o1 + hydrogen atom ([H])", "enthalpy_of_homolysis_kj_per_mol": 475.0}
{"bond": "N-H", "radicals_formed": "COC(=O)c1cc2ccc([N]C(C)=O)cc2o1 + hydrogen atom ([H])", "enthalpy_of_homolysis_kj_per_mol": 396.4}
{"bond": "C-H", "radicals_formed": "[CH2]C(=O)Nc1ccc2cc(C(=O)OC)oc2c1 + hydrogen atom ([H])", "enthalpy_of_homolysis_kj_per_mol": 409.3}
{"bond": "C-H", "radicals_formed": "COC(=O)c1cc2ccc(NC(C)=O)[c]c2o1 + hydrogen atom ([H])", "enthalpy_of_homolysis_kj_per_mol": 484.2}

COC(=O)c1cc2ccc(O)cc2o1

{"bond": "C-O", "radicals_formed": "methyl radical ([CH3]) + [O]C(=O)c1cc2ccc(O)cc2o1", "enthalpy_of_homolysis_kj_per_mol": 371.0}
{"bond": "C-O", "radicals_formed": "methoxy radical (C[O]) + O=[C]c1cc2ccc(O)cc2o1", "enthalpy_of_homolysis_kj_per_mol": 416.5}
{"bond": "C-C", "radicals_formed": "CO[C]=O + Oc1ccc2c[c]oc2c1", "enthalpy_of_homolysis_kj_per_mol": 475.1}
{"bond": "C-O", "radicals_formed": "COC(=O)c1cc2cc[c]cc2o1 + hydroxyl radical ([OH])", "enthalpy_of_homolysis_kj_per_mol": 466.0}
{"bond": "C-H", "radicals_formed": "[CH2]OC(=O)c1cc2ccc(O)cc2o1 + hydrogen atom ([H])", "enthalpy_of_homolysis_kj_per_mol": 415.2}
{"bond": "C-H", "radicals_formed": "COC(=O)c1[c]c2ccc(O)cc2o1 + hydrogen atom ([H])", "enthalpy_of_homolysis_kj_per_mol": 505.6}
{"bond": "C-H", "radicals_formed": "COC(=O)c1cc2[c]cc(O)cc2o1 + hydrogen atom ([H])", "enthalpy_of_homolysis_kj_per_mol": 476.4}
{"bond": "C-H", "radicals_formed": "COC(=O)c1cc2c[c]c(O)cc2o1 + hydrogen atom ([H])", "enthalpy_of_homolysis_kj_per_mol": 476.6}
{"bond": "O-H", "radicals_formed": "COC(=O)c1cc2ccc([O])cc2o1 + hydrogen atom ([H])", "enthalpy_of_homolysis_kj_per_mol": 354.4}
{"bond": "C-H", "radicals_formed": "COC(=O)c1cc2ccc(O)[c]c2o1 + hydrogen atom ([H])", "enthalpy_of_homolysis_kj_per_mol": 486.1}

COC(=O)c1cc2ccc(S)cc2o1

{"bond": "C-O", "radicals_formed": "methyl radical ([CH3]) + [O]C(=O)c1cc2ccc(S)cc2o1", "enthalpy_of_homolysis_kj_per_mol": 372.0}
{"bond": "C-O", "radicals_formed": "methoxy radical (C[O]) + O=[C]c1cc2ccc(S)cc2o1", "enthalpy_of_homolysis_kj_per_mol": 417.7}
{"bond": "C-C", "radicals_formed": "CO[C]=O + Sc1ccc2c[c]oc2c1", "enthalpy_of_homolysis_kj_per_mol": 473.8}
{"bond": "C-S", "radicals_formed": "COC(=O)c1cc2cc[c]cc2o1 + sulfanyl radical ([SH])", "enthalpy_of_homolysis_kj_per_mol": 366.9}
{"bond": "C-H", "radicals_formed": "[CH2]OC(=O)c1cc2ccc(S)cc2o1 + hydrogen atom ([H])", "enthalpy_of_homolysis_kj_per_mol": 415.5}
{"bond": "C-H", "radicals_formed": "COC(=O)c1[c]c2ccc(S)cc2o1 + hydrogen atom ([H])", "enthalpy_of_homolysis_kj_per_mol": 506.3}
{"bond": "C-H", "radicals_formed": "COC(=O)c1cc2[c]cc(S)cc2o1 + hydrogen atom ([H])", "enthalpy_of_homolysis_kj_per_mol": 475.9}
{"bond": "C-H", "radicals_formed": "COC(=O)c1cc2c[c]c(S)cc2o1 + hydrogen atom ([H])", "enthalpy_of_homolysis_kj_per_mol": 474.7}
{"bond": "S-H", "radicals_formed": "COC(=O)c1cc2ccc([S])cc2o1 + hydrogen atom ([H])", "enthalpy_of_homolysis_kj_per_mol": 332.4}
{"bond": "C-H", "radicals_formed": "COC(=O)c1cc2ccc(S)[c]c2o1 + hydrogen atom ([H])", "enthalpy_of_homolysis_kj_per_mol": 483.0}

COC(=O)c1cc2ccc(SC)cc2o1

{"bond": "C-O", "radicals_formed": "methyl radical ([CH3]) + CSc1ccc2cc(C([O])=O)oc2c1", "enthalpy_of_homolysis_kj_per_mol": 371.1}
{"bond": "C-O", "radicals_formed": "methoxy radical (C[O]) + CSc1ccc2cc([C]=O)oc2c1", "enthalpy_of_homolysis_kj_per_mol": 416.8}
{"bond": "C-C", "radicals_formed": "CO[C]=O + CSc1ccc2c[c]oc2c1", "enthalpy_of_homolysis_kj_per_mol": 474.5}
{"bond": "C-S", "radicals_formed": "COC(=O)c1cc2cc[c]cc2o1 + C[S]", "enthalpy_of_homolysis_kj_per_mol": 363.6}
{"bond": "C-S", "radicals_formed": "COC(=O)c1cc2ccc([S])cc2o1 + methyl radical ([CH3])", "enthalpy_of_homolysis_kj_per_mol": 279.9}
{"bond": "C-H", "radicals_formed": "[CH2]OC(=O)c1cc2ccc(SC)cc2o1 + hydrogen atom ([H])", "enthalpy_of_homolysis_kj_per_mol": 415.2}
{"bond": "C-H", "radicals_formed": "COC(=O)c1[c]c2ccc(SC)cc2o1 + hydrogen atom ([H])", "enthalpy_of_homolysis_kj_per_mol": 505.8}
{"bond": "C-H", "radicals_formed": "COC(=O)c1cc2[c]cc(SC)cc2o1 + hydrogen atom ([H])", "enthalpy_of_homolysis_kj_per_mol": 475.7}
{"bond": "C-H", "radicals_formed": "COC(=O)c1cc2c[c]c(SC)cc2o1 + hydrogen atom ([H])", "enthalpy_of_homolysis_kj_per_mol": 476.8}
{"bond": "C-H", "radicals_formed": "[CH2]Sc1ccc2cc(C(=O)OC)oc2c1 + hydrogen atom ([H])", "enthalpy_of_homolysis_kj_per_mol": 394.0}
{"bond": "C-H", "radicals_formed": "COC(=O)c1cc2ccc(SC)[c]c2o1 + hydrogen atom ([H])", "enthalpy_of_homolysis_kj_per_mol": 480.8}

COC(=O)c1ccc2cc(Br)oc2c1

{"bond": "C-O", "radicals_formed": "methyl radical ([CH3]) + [O]C(=O)c1ccc2cc(Br)oc2c1", "enthalpy_of_homolysis_kj_per_mol": 367.3}
{"bond": "C-O", "radicals_formed": "methoxy radical (C[O]) + O=[C]c1ccc2cc(Br)oc2c1", "enthalpy_of_homolysis_kj_per_mol": 420.9}
{"bond": "C-C", "radicals_formed": "CO[C]=O + Brc1cc2cc[c]cc2o1", "enthalpy_of_homolysis_kj_per_mol": 454.2}
{"bond": "C-Br", "radicals_formed": "COC(=O)c1ccc2c[c]oc2c1 + bromine atom ([Br])", "enthalpy_of_homolysis_kj_per_mol": 359.5}
{"bond": "C-H", "radicals_formed": "[CH2]OC(=O)c1ccc2cc(Br)oc2c1 + hydrogen atom ([H])", "enthalpy_of_homolysis_kj_per_mol": 415.2}
{"bond": "C-H", "radicals_formed": "COC(=O)c1[c]cc2cc(Br)oc2c1 + hydrogen atom ([H])", "enthalpy_of_homolysis_kj_per_mol": 478.3}
{"bond": "C-H", "radicals_formed": "COC(=O)c1c[c]c2cc(Br)oc2c1 + hydrogen atom ([H])", "enthalpy_of_homolysis_kj_per_mol": 477.0}
{"bond": "C-H", "radicals_formed": "COC(=O)c1ccc2[c]c(Br)oc2c1 + hydrogen atom ([H])", "enthalpy_of_homolysis_kj_per_mol": 508.1}
{"bond": "C-H", "radicals_formed": "COC(=O)c1[c]c2oc(Br)cc2cc1 + hydrogen atom ([H])", "enthalpy_of_homolysis_kj_per_mol": 486.9}